**Conformers, computed (isolated molecules, atoms numbered as in the SMILES, hydrogens last, ±0.1 kcal/mol)**

Cc1nsc(C[C@H](c2nn[nH]n2)C(C)C)n1:

conformer	shape	ΔE (kcal/mol)
1	S4-C5-C6-C7 104°; C5-C6-C7-C8 -58°; C6-C7-C8-N9 -63°; C6-C7-C13-C14 -57°	0.00
2	S4-C5-C6-C7 95°; C5-C6-C7-C8 -64°; C6-C7-C8-N9 -47°; C6-C7-C13-C14 58°	0.17
3	S4-C5-C6-C7 -126°; C5-C6-C7-C8 -176°; C6-C7-C8-N9 -45°; C6-C7-C13-C14 -177°	0.56
4	S4-C5-C6-C7 -126°; C5-C6-C7-C8 -176°; C6-C7-C8-N9 141°; C6-C7-C13-C14 -174°	0.81
5	S4-C5-C6-C7 -104°; C5-C6-C7-C8 60°; C6-C7-C8-N9 -95°; C6-C7-C13-C14 -51°	1.27

O=C(c1cc2nnsc2nn1)C1CCCCC1:

conformer	shape	ΔE (kcal/mol)
1	O1-C2-C3-C4 2°; O1-C2-C12-C13 -100°; C2 on C12 equatorial	0.00
2	O1-C2-C3-C4 9°; O1-C2-C12-C13 14°; C2 on C12 axial	1.39
3	O1-C2-C3-C4 0°; O1-C2-C12-C13 116°; C2 on C12 equatorial	2.12
4	O1-C2-C3-C4 4°; O1-C2-C12-C13 -105°	5.82

CO[C@H]1[C@H](C(C)=O)CCN1CO:

conformer	shape	ΔE (kcal/mol)
1	C1-O2-C3-C4 178°; C3-C4-C5-C6 150°; C9-N10-C11-O12 -53°; N10-C11-O12-H27 -66°; hydrogen bond O12-H···O7 1.96 Å	0.00
2	C1-O2-C3-C4 78°; C3-C4-C5-C6 -175°; C9-N10-C11-O12 56°; N10-C11-O12-H27 56°; hydrogen bond O12-H···O2 2.05 Å	1.11
3	C1-O2-C3-C4 77°; C3-C4-C5-C6 -68°; C9-N10-C11-O12 55°; N10-C11-O12-H27 55°; hydrogen bond O12-H···O2 2.05 Å	1.44
4	C1-O2-C3-C4 79°; C3-C4-C5-C6 -55°; C9-N10-C11-O12 54°; N10-C11-O12-H27 53°; hydrogen bond O12-H···O2 2.05 Å	2.06
5	C1-O2-C3-C4 -67°; C3-C4-C5-C6 73°; C9-N10-C11-O12 -60°; N10-C11-O12-H27 -85°	3.93

CO[C@H]1[C@@H](C(C)=O)CCN1CO:

conformer	shape	ΔE (kcal/mol)
1	C1-O2-C3-C4 -178°; C3-C4-C5-C6 -55°; C9-N10-C11-O12 -69°; N10-C11-O12-H27 77°	0.00
2	C1-O2-C3-C4 -178°; C3-C4-C5-C6 -55°; C9-N10-C11-O12 -66°; N10-C11-O12-H27 174°	0.30
3	C1-O2-C3-C4 142°; C3-C4-C5-C6 -51°; C9-N10-C11-O12 58°; N10-C11-O12-H27 43°; hydrogen bond O12-H···O2 2.14 Å	0.80
4	C1-O2-C3-C4 179°; C3-C4-C5-C6 95°; C9-N10-C11-O12 -64°; N10-C11-O12-H27 177°	1.12
5	C1-O2-C3-C4 129°; C3-C4-C5-C6 143°; C9-N10-C11-O12 -171°; N10-C11-O12-H27 54°	2.24